**Computed vibrations of Cc1ccncc1N(C)c1c(S(N)(=O)=O)n[nH]c1CO, C11H15N5O3S (gas phase, harmonic)**

Harmonic vibrations (cm^-1): 32, 50, 55, 75, 88, 96, 123, 130, 167, 171, 216, 227, 236, 258, 272, 282, 295, 314, 332, 346, 404, 420, 436, 450, 457, 471, 495, 535, 544, 552, 565, 592, 633, 670, 698, 712, 740, 751, 787, 808, 848, 872, 895, 931, 953, 980, 1011, 1022, 1063, 1067, 1076, 1103, 1106, 1154, 1165, 1186, 1191, 1199, 1218, 1245, 1264, 1281, 1318, 1331, 1354, 1387, 1414, 1416, 1422, 1430, 1432, 1449, 1469, 1488, 1503, 1504, 1506, 1519, 1531, 1542, 1600, 1601, 1614, 1635, 2993, 3034, 3056, 3105, 3106, 3107, 3137, 3158, 3175, 3188, 3192, 3535, 3646, 3661, 3776
Zero-point energy: 722 kJ/mol
Entropy at 298.15 K (vibrations below 60 cm^-1 counted as 60): 587.8 J/(mol K)
Rotational constants (GHz): 0.580, 0.237, 0.212